Computed reaction thermochemistry (gas phase, 298.15 K, machine-learned potential, ±0.8 kcal/mol)

reaction,type,ΔH (kcal/mol),ΔG (kcal/mol),log10 K
CC(=O)Oc1ccncc1OC(C)=O + ClCl = CC(=O)Oc1cnccc1OC(=O)CCl + Cl,chlorination of a saturated carbon,-22.7,-21.5,15.8
CC(=O)Oc1ccncc1OC(C)=O + O = CC(=O)O + CC(=O)Oc1ccncc1O,hydrolysis of the C(=O)-O bond,-3.7,-4.9,3.6
CC(=O)Oc1ccncc1S(C)(=O)=O + O[N+](=O)[O-] = CC(=O)Oc1ccnc([N+](=O)[O-])c1S(C)(=O)=O + O,nitration of the aromatic ring with nitric acid,-21.8,-19.9,14.6
CC(=O)Oc1ccncc1S(C)(=O)=O + ClCl = CC(=O)Oc1c(Cl)cncc1S(C)(=O)=O + Cl,chlorination of the aromatic ring,-26.0,-26.0,19.1
CC(=O)Oc1cnccc1-c1ccccc1 + O[N+](=O)[O-] = CC(=O)Oc1cncc([N+](=O)[O-])c1-c1ccccc1 + O,nitration of the aromatic ring with nitric acid,-24.0,-22.7,16.6
CC(=O)Oc1cnccc1-c1ccccc1 + C = CC + O=COc1cnccc1-c1ccccc1,exchange of groups with methane,12.0,11.4,-8.3
CC(=O)Oc1cnccc1Br + ClCl = O=C(CCl)Oc1cnccc1Br + Cl,chlorination of a saturated carbon,-22.3,-21.4,15.7
CC(=O)Oc1cnccc1Br + O = CC(=O)O + Oc1cnccc1Br,hydrolysis of the C(=O)-O bond,-4.2,-5.4,3.9
CC(=O)Oc1cnccc1C + O[N+](=O)[O-] = CC(=O)Oc1cnc([N+](=O)[O-])cc1C + O,nitration of the aromatic ring with nitric acid,-28.7,-27.3,20.0
CC(=O)Oc1cnccc1C + ClCl = CC(=O)Oc1cnc(Cl)cc1C + Cl,chlorination of the aromatic ring,-30.4,-29.9,21.9
CC(=O)Oc1cnccc1C#N + ClCl = CC(=O)Oc1cnc(Cl)cc1C#N + Cl,chlorination of the aromatic ring,-29.0,-28.5,20.9
CC(=O)Oc1cnccc1C#N + C = C#N + CC(=O)Oc1cnccc1C,exchange of groups with methane,4.3,3.7,-2.7